# Enthalpies of homolysis, calculated (isolated molecules, 298.15 K, some bonds left out, ±2 kJ/mol)

## C=C(C)C1CCC(Cl)CC1

bond	radicals formed	enthalpy of homolysis (kJ/mol)
C-C	C=[C]C1CCC(Cl)CC1 + [CH3] (methyl radical)	412
C-C	C=[C]C + ClC1CC[CH]CC1	406
C-Cl	C=C(C)C1CC[CH]CC1 + [Cl] (chlorine atom)	361
C-H	[CH]=C(C)C1CCC(Cl)CC1 + [H] (hydrogen atom)	466
C-H	[CH2]C(=C)C1CCC(Cl)CC1 + [H] (hydrogen atom)	369
C-H	C=C(C)[C]1CCC(Cl)CC1 + [H] (hydrogen atom)	360
C-H	C=C(C)C1[CH]CC(Cl)CC1 + [H] (hydrogen atom)	415
C-H	C=C(C)C1C[CH]C(Cl)CC1 + [H] (hydrogen atom)	410
C-H	C=C(C)C1CC[C](Cl)CC1 + [H] (hydrogen atom)	404

## N#CC=CC(=O)O

bond	radicals formed	enthalpy of homolysis (kJ/mol)
C-C	[C]#N + [CH]=CC(=O)O	548
C-C	[CH]=CC#N + O=[C]O	439
C-O	N#CC=C[C]=O + [OH] (hydroxyl radical)	460
C-H	N#C[C]=CC(=O)O + [H] (hydrogen atom)	452
C-H	N#CC=[C]C(=O)O + [H] (hydrogen atom)	480
O-H	N#CC=CC([O])=O + [H] (hydrogen atom)	467

## C=CC(OC(=O)CF)c1ccc(C#N)cc1

bond	radicals formed	enthalpy of homolysis (kJ/mol)
C-C	[CH]=C (vinyl radical) + N#Cc1ccc([CH]OC(=O)CF)cc1	363
C-O	C=C[CH]c1ccc(C#N)cc1 + [O]C(=O)CF	286
C-O	C=CC([O])c1ccc(C#N)cc1 + O=[C]CF	420
C-C	C=CC(O[C]=O)c1ccc(C#N)cc1 + [CH2]F	381
C-F	[CH2]C(=O)OC(C=C)c1ccc(C#N)cc1 + [F] (fluorine atom)	436
C-C	C=C[CH]OC(=O)CF + N#Cc1cc[c]cc1	366
C-C	C=CC(OC(=O)CF)c1cc[c]cc1 + [C]#N	559
C-H	[CH]=CC(OC(=O)CF)c1ccc(C#N)cc1 + [H] (hydrogen atom)	470
C-H	C=[C]C(OC(=O)CF)c1ccc(C#N)cc1 + [H] (hydrogen atom)	461
C-H	C=C[C](OC(=O)CF)c1ccc(C#N)cc1 + [H] (hydrogen atom)	334
C-H	C=CC(OC(=O)[CH]F)c1ccc(C#N)cc1 + [H] (hydrogen atom)	392
C-H	C=CC(OC(=O)CF)c1[c]cc(C#N)cc1 + [H] (hydrogen atom)	478
C-H	C=CC(OC(=O)CF)c1c[c]c(C#N)cc1 + [H] (hydrogen atom)	480

## CC(O)O[N+](=O)[O-]

bond	radicals formed	enthalpy of homolysis (kJ/mol)
C-O	C[CH]O + [O][N+](=O)[O-]	367
C-H	[CH2]C(O)O[N+](=O)[O-] + [H] (hydrogen atom)	436
O-H	CC([O])O[N+](=O)[O-] + [H] (hydrogen atom)	454
N-O	CC([O])O + O=[N+][O-]	172

## CC(=O)OCOC(=O)C(N)CN

bond	radicals formed	enthalpy of homolysis (kJ/mol)
C-C	[CH3] (methyl radical) + NCC(N)C(=O)OCO[C]=O	398
C-O	C[C]=O (acetyl radical) + NCC(N)C(=O)OC[O]	403
C-O	CC([O])=O + [CH2]OC(=O)C(N)CN	376
C-O	CC(=O)OC[O] + NCC(N)[C]=O	399
C-C	CC(=O)OCO[C]=O + N[CH]CN	359
C-N	CC(=O)OCOC(=O)[CH]CN + [NH2] (amino radical)	340
C-C	CC(=O)OCOC(=O)[CH]N + [CH2]N	268
C-N	[CH2]C(N)C(=O)OCOC(C)=O + [NH2] (amino radical)	365
C-H	[CH2]C(=O)OCOC(=O)C(N)CN + [H] (hydrogen atom)	413
C-H	CC(=O)O[CH]OC(=O)C(N)CN + [H] (hydrogen atom)	423
C-H	CC(=O)OCOC(=O)[C](N)CN + [H] (hydrogen atom)	333
N-H	CC(=O)OCOC(=O)C([NH])CN + [H] (hydrogen atom)	426
C-H	CC(=O)OCOC(=O)C(N)[CH]N + [H] (hydrogen atom)	382
N-H	CC(=O)OCOC(=O)C(N)C[NH] + [H] (hydrogen atom)	422

## C=CC(SC=CCC)C(C)=O

bond	radicals formed	enthalpy of homolysis (kJ/mol)
C-C	[CH]=C (vinyl radical) + CCC=CS[CH]C(C)=O	354
C-S	C=C[CH]C(C)=O + CCC=C[S]	196
C-S	C=CC([S])C(C)=O + [CH]=CCC	368
C-C	[CH]=CSC(C=C)C(C)=O + [CH2]C (ethyl radical)	422
C-C	[CH2]C=CSC(C=C)C(C)=O + [CH3] (methyl radical)	304
C-C	C=C[CH]SC=CCC + C[C]=O (acetyl radical)	271
C-C	C=CC([C]=O)SC=CCC + [CH3] (methyl radical)	359
C-H	[CH]=CC(SC=CCC)C(C)=O + [H] (hydrogen atom)	465
C-H	C=[C]C(SC=CCC)C(C)=O + [H] (hydrogen atom)	456
C-H	C=C[C](SC=CCC)C(C)=O + [H] (hydrogen atom)	325
C-H	C=CC(S[C]=CCC)C(C)=O + [H] (hydrogen atom)	434
C-H	C=CC(SC=[C]CC)C(C)=O + [H] (hydrogen atom)	450
C-H	C=CC(SC=C[CH]C)C(C)=O + [H] (hydrogen atom)	343
C-H	[CH2]CC=CSC(C=C)C(C)=O + [H] (hydrogen atom)	425
C-H	[CH2]C(=O)C(C=C)SC=CCC + [H] (hydrogen atom)	403

## CC(C)C(F)Cl

bond	radicals formed	enthalpy of homolysis (kJ/mol)
C-C	[CH3] (methyl radical) + C[CH]C(F)Cl	371
C-C	C[CH]C (isopropyl radical) + F[CH]Cl	382
C-F	CC(C)[CH]Cl + [F] (fluorine atom)	471
C-Cl	CC(C)[CH]F + [Cl] (chlorine atom)	361
C-H	[CH2]C(C)C(F)Cl + [H] (hydrogen atom)	428
C-H	C[C](C)C(F)Cl + [H] (hydrogen atom)	402
C-H	CC(C)[C](F)Cl + [H] (hydrogen atom)	411

## NC(=O)C1COC(CO)C1

bond	radicals formed	enthalpy of homolysis (kJ/mol)
C-N	[NH2] (amino radical) + O=[C]C1COC(CO)C1	420
C-C	N[C]=O + OCC1C[CH]CO1	361
C-C	NC(=O)C1C[CH]OC1 + [CH2]O	357
C-O	[CH2]C1CC(C(N)=O)CO1 + [OH] (hydroxyl radical)	406
N-H	[NH]C(=O)C1COC(CO)C1 + [H] (hydrogen atom)	468
C-H	NC(=O)[C]1COC(CO)C1 + [H] (hydrogen atom)	391
C-H	NC(=O)C1[CH]OC(CO)C1 + [H] (hydrogen atom)	398
C-H	NC(=O)C1CO[C](CO)C1 + [H] (hydrogen atom)	391
C-H	NC(=O)C1COC([CH]O)C1 + [H] (hydrogen atom)	398
O-H	NC(=O)C1COC(C[O])C1 + [H] (hydrogen atom)	446
C-H	NC(=O)C1[CH]C(CO)OC1 + [H] (hydrogen atom)	407